## Computed reaction thermochemistry (gas phase, 298.15 K, machine-learned potential, ±3 kJ/mol)

| reaction | type | ΔH (kJ/mol) | Gibbs energy of reaction (kJ/mol) |
| --- | --- | --- | --- |
| FC(F)(F)N1CCN(C(F)(F)F)CC1 + ClCl -> FC(F)(F)N1CCN(C(F)(F)F)C(Cl)C1 + Cl | chlorination of a saturated carbon | -123.4 | -122.4 |
| FC(F)(F)c1cccc(OCC2CC2)c1 + [H][H] -> CCCCOc1cccc(C(F)(F)F)c1 | opening of the three-membered ring with hydrogen | -151.5 | -119.0 |